Conformers, calculated (gas phase, atoms numbered as in the SMILES, hydrogens last, machine-learned potential, ±0.4 kJ/mol)

**COC1(OC)C[C@@H](S)CC[C@]1(NO)[N+](=O)[O-]**

conformer: shape, ΔE (kJ/mol)
1: C1-O2-C3-O4 47°; O2-C3-O4-C5 60°; C6-C7-S8-H26 61°; C10-C11-N12-O13 -165°; C11-N12-O13-H32 -91°; O2 on C3 equatorial; O4 on C3 axial; S8 on C7 equatorial; N12 on C11 axial; N14 on C11 equatorial; hydrogen bond O13-H···O2 2.24 Å, 0.0
2: C1-O2-C3-O4 43°; O2-C3-O4-C5 64°; C6-C7-S8-H26 -155°; C10-C11-N12-O13 -55°; C11-N12-O13-H32 -69°; O2 on C3 axial; O4 on C3 equatorial; S8 on C7 axial; N12 on C11 equatorial; N14 on C11 axial; hydrogen bond O13-H···O16 2.02 Å, 2.5
3: C1-O2-C3-O4 63°; O2-C3-O4-C5 42°; C6-C7-S8-H26 -154°; C10-C11-N12-O13 -57°; C11-N12-O13-H32 121°; O2 on C3 equatorial; O4 on C3 axial; S8 on C7 axial; N12 on C11 equatorial; N14 on C11 axial, 5.4
4: C1-O2-C3-O4 39°; O2-C3-O4-C5 66°; C6-C7-S8-H26 50°; C10-C11-N12-O13 -57°; C11-N12-O13-H32 121°; O2 on C3 axial; O4 on C3 equatorial; S8 on C7 axial; N12 on C11 equatorial; N14 on C11 axial, 6.3
5: C1-O2-C3-O4 -58°; O2-C3-O4-C5 144°; C6-C7-S8-H26 63°; C10-C11-N12-O13 -62°; C11-N12-O13-H32 123°; O2 on C3 axial; O4 on C3 equatorial; S8 on C7 axial; N12 on C11 equatorial; N14 on C11 axial, 13.9

**COC1(OC)CCC[C@@H](NO)C1**

1: C1-O2-C3-O4 -62°; O2-C3-O4-C5 -60°; C8-C9-N10-O11 -166°; C9-N10-O11-H27 -125°; O2 on C3 axial; O4 on C3 equatorial; N10 on C9 equatorial, 0.0
2: C1-O2-C3-O4 -61°; O2-C3-O4-C5 -61°; C8-C9-N10-O11 -75°; C9-N10-O11-H27 124°; O2 on C3 axial; O4 on C3 equatorial; N10 on C9 equatorial, 1.6
3: C1-O2-C3-O4 60°; O2-C3-O4-C5 55°; C8-C9-N10-O11 -55°; C9-N10-O11-H27 -123°; O2 on C3 equatorial; O4 on C3 axial; N10 on C9 axial; hydrogen bond N10-H···O4 2.25 Å, 2.2
4: C1-O2-C3-O4 60°; O2-C3-O4-C5 61°; C8-C9-N10-O11 72°; C9-N10-O11-H27 -124°; O2 on C3 axial; O4 on C3 equatorial; N10 on C9 equatorial, 2.6
5: C1-O2-C3-O4 -60°; O2-C3-O4-C5 -59°; C8-C9-N10-O11 -50°; C9-N10-O11-H27 -124°; O2 on C3 equatorial; O4 on C3 axial; N10 on C9 axial; hydrogen bond N10-H···O4 2.18 Å, 2.7